# Calculated reaction thermochemistry (isolated molecules, 298.15 K, ±0.03 eV)

reaction: type; reaction enthalpy (eV)
CC(=O)NCNC(=O)Cc1sccc1Cl + Cl ⇌ CC(=O)NCNC(=O)Cc1cccs1 + ClCl: reverse of the chlorination of the aromatic ring; 1.272
CC(=O)NC(Cl)NC(=O)Cc1cccs1 + Cl ⇌ CC(=O)NCNC(=O)Cc1cccs1 + ClCl: reverse of the chlorination of a saturated carbon; 1.229
NNc1nc(Cl)n[nH]1 + Cl ⇌ NNc1ncn[nH]1 + ClCl: reverse of the chlorination of the aromatic ring; 1.187
NNc1nc([N+](=O)[O-])n[nH]1 + O ⇌ NNc1ncn[nH]1 + O[N+](=O)[O-]: reverse of the nitration of the aromatic ring with nitric acid; 1.013
CN(C(=O)CCO)C(F)Cl + Cl ⇌ CN(CF)C(=O)CCO + ClCl: reverse of the chlorination of a saturated carbon; 1.255
CNCF + O=C(O)CCO ⇌ CN(CF)C(=O)CCO + O: reverse of the hydrolysis of the C(=O)-N bond; -0.126
N#Cc1c([N+](=O)[O-])ccc2ccccc12 + O ⇌ N#Cc1cccc2ccccc12 + O[N+](=O)[O-]: reverse of the nitration of the aromatic ring with nitric acid; 1.022
C#N + Cc1cccc2ccccc12 ⇌ N#Cc1cccc2ccccc12 + C: reverse of the exchange of groups with methane; -0.413
CCS(C)=O + [N-]=[N+]=CC=O ⇌ CS(=O)CC(=O)C=[N+]=[N-] + C: reverse of the exchange of groups with methane; -0.424
CN=C(C=[N+]=[N-])CS(C)=O + O ⇌ CS(=O)CC(=O)C=[N+]=[N-] + CN: reverse of the imine formation with methylamine; -0.215
CC(=O)c1cccc([N+](=O)[O-])c1F + O ⇌ CC(=O)c1ccccc1F + O[N+](=O)[O-]: reverse of the nitration of the aromatic ring with nitric acid; 0.961
CC(O)(O)c1ccccc1F ⇌ CC(=O)c1ccccc1F + O: reverse of the hydration of the carbonyl group; 0.120
FC(CCl)C(F)(F)F + Cl ⇌ CC(F)C(F)(F)F + ClCl: reverse of the chlorination of a saturated carbon; 1.031
CC(F)(F)F + CCF ⇌ CC(F)C(F)(F)F + C: reverse of the exchange of groups with methane; -0.008
C[Si](C)(C)c1nc([N+](=O)[O-])c[nH]1 + O ⇌ C[Si](C)(C)c1ncc[nH]1 + O[N+](=O)[O-]: reverse of the nitration of the aromatic ring with nitric acid; 1.256
C[Si](C)(C)c1ncc([N+](=O)[O-])[nH]1 + O ⇌ C[Si](C)(C)c1ncc[nH]1 + O[N+](=O)[O-]: reverse of the nitration of the aromatic ring with nitric acid; 1.250
CC(C)(C)C(Cl)SCc1ccc([N+](=O)[O-])cc1 + Cl ⇌ CC(C)(C)CSCc1ccc([N+](=O)[O-])cc1 + ClCl: reverse of the chlorination of a saturated carbon; 1.314
CC(C)(C)CSCc1ccc([N+](=O)[O-])c([N+](=O)[O-])c1 + O ⇌ CC(C)(C)CSCc1ccc([N+](=O)[O-])cc1 + O[N+](=O)[O-]: reverse of the nitration of the aromatic ring with nitric acid; 0.841
COc1ncc(Cl)c(SC)n1 + Cl ⇌ COc1nccc(SC)n1 + ClCl: reverse of the chlorination of the aromatic ring; 1.178
COc1nccc(SCCl)n1 + Cl ⇌ COc1nccc(SC)n1 + ClCl: reverse of the chlorination of a saturated carbon; 1.087
OCCCCC(O)C1CCC1 ⇌ OCCC=CC(O)C1CCC1 + [H][H]: reverse of the hydrogenation of the C=C bond; 1.196
C=CC=CC(O)C1CCC1 + O ⇌ OCCC=CC(O)C1CCC1: reverse of the loss of water; -0.197
COC=CCOC(c1ccccc1)C(C)Br ⇌ C=CC(OCC=COC)c1ccccc1 + Br: reverse of the addition of hydrogen bromide to the C=C bond; 0.879
C=CC(OCC(Br)C(Br)OC)c1ccccc1 ⇌ C=CC(OCC=COC)c1ccccc1 + BrBr: reverse of the addition of bromine to the C=C bond; 1.230